**Deprotonation enthalpies, computed (gas phase, 298.15 K, machine-learned potential, ±2 kJ/mol)**

**COCCCCC(C)=O**

ion formed: atom | deprotonation enthalpy (kJ/mol)
COCCC[CH-]C(C)=O: C | 1529
[CH2-]C(=O)CCCCOC: C | 1532

**C1CC2CCNC2CN1**

C1CC2CCNC2C[N-]1: N | 1610
C1CC2CCNCC2[N-]1: N | 1612

**CC(=O)OCCC1CC1**

[CH2-]C(=O)OCCC1CC1: C | 1555

**CC(O)(O)CC(=O)O**

CC(O)(O)CC(=O)[O-]: O | 1381
CC(O)(O)[CH-]C(=O)O: C | 1486